Geometry and vibrations, computed (isolated molecules, Å, at the energy minimum)

NC(F)(F)n1nnnc1F, C2H2F3N5

12
NC(F)(F)n1nnnc1F
F 0.1881 1.7966 -0.7980
N 0.2308 -1.2364 0.9081
N 0.2408 -0.3550 -0.1220
N -0.6117 1.3123 1.2537
H -1.2968 2.0487 1.3326
C 0.9082 -0.9478 -1.1258
N 1.3267 -2.1215 -0.7700
F 1.0892 -0.3845 -2.2779
H -0.8128 0.5422 1.8751
N 0.8805 -2.2697 0.5113
C -0.4817 0.8954 -0.0648
F -1.6612 0.7198 -0.7222

Vibrational wavenumbers, cm⁻¹: 36, 109, 179, 223, 313, 336, 385, 443, 496, 574, 610, 712, 722, 725, 752, 767, 976, 998, 1117, 1125, 1167, 1230, 1320, 1368, 1402, 1518, 1641, 1650, 3545, 3646
Zero-point energy: 43.0 kcal/mol
Entropy at 298.15 K (vibrations below 60 cm^-1 counted as 60): 376.6 J/(mol K)
Rotational constants (GHz): 2.288, 1.278, 0.959

NC(F)(F)n1nnnc1S/C=C(/c1cccc(C=O)c1)[N+](=O)[O-], C11H8F2N6O3S

31
NC(F)(F)n1nnnc1S/C=C(/c1cccc(C=O)c1)[N+](=O)[O-]
C -1.4668 0.1271 2.2180
N 1.1380 -3.6795 -2.9594
C -3.4238 3.8937 2.4342
C -0.9270 1.2243 1.5473
C 0.2816 1.0400 0.7246
F 3.5065 -1.1661 -3.3483
C 0.4344 0.0083 -0.1231
C -1.5823 2.4556 1.6278
H -2.9173 4.7051 1.8824
C 1.2028 -1.8259 -1.7908
N 0.0514 -2.4186 -1.5544
O 2.3417 1.8428 0.1270
H -0.9540 -0.8246 2.1775
F 4.0847 -2.8767 -2.1973
C -2.7537 2.5753 2.3632
N 1.3604 2.0090 0.8524
H -4.2015 1.5974 3.5969
H -3.0455 -0.6123 3.4665
S 1.8141 -0.3240 -1.1163
C -3.2910 1.4713 3.0286
N 0.0520 -3.5593 -2.2941
H -0.3796 -0.6968 -0.2245
C 3.2345 -2.4724 -3.1827
N 1.8875 -2.5866 -2.6732
H -1.1811 3.3225 1.1203
O 1.2443 2.9145 1.6612
C -2.6459 0.2490 2.9513
H 2.8795 -4.0509 -4.3554
N 3.3655 -3.1662 -4.3782
O -4.4474 4.1006 3.0426
H 4.3379 -3.2766 -4.6242

Vibrational wavenumbers, cm⁻¹: 16, 20, 30, 43, 50, 80, 94, 110, 116, 122, 150, 182, 216, 225, 233, 254, 264, 284, 323, 326, 375, 412, 427, 434, 440, 462, 478, 507, 557, 568, 613, 642, 669, 693, 705, 707, 722, 731, 764, 778, 813, 828, 854, 904, 913, 921, 954, 972, 1009, 1015, 1016, 1023, 1034, 1091, 1108, 1112, 1124, 1186, 1198, 1200, 1285, 1305, 1321, 1324, 1334, 1348, 1357, 1382, 1408, 1445, 1463, 1475, 1522, 1566, 1630, 1644, 1648, 1666, 1759, 2937, 3185, 3190, 3191, 3201, 3214, 3544, 3645
Zero-point energy: 127.4 kcal/mol
Entropy at 298.15 K (vibrations below 60 cm^-1 counted as 60): 624.3 J/(mol K)
Rotational constants (GHz): 0.587, 0.100, 0.090

NC(F)(F)n1nnnc1S/C=C(\c1cccc(C=O)c1)[N+](=O)[O-], C11H8F2N6O3S

31
NC(F)(F)n1nnnc1S/C=C(\c1cccc(C=O)c1)[N+](=O)[O-]
N -2.0666 2.2758 0.5528
C -1.8136 -1.6704 -1.2870
N -1.0487 -3.6662 -0.2498
O -1.9608 -4.2581 -0.8071
H -1.3873 2.1772 1.3047
H -0.8326 -0.1228 1.1646
C 2.5561 -0.3454 1.1957
H 2.0786 1.7108 2.7541
N 0.8406 2.3358 -1.1889
H 1.7255 -2.9341 -0.8135
C 1.6032 -2.0792 -0.1645
C 1.2809 0.1388 1.4687
O 0.1009 1.9353 2.4948
C 0.1564 -0.4976 0.9345
C 2.7160 -1.4584 0.3774
F -2.4381 3.0061 -1.5277
C -0.5813 0.7610 -1.7132
H -2.8640 2.8194 0.8516
C 1.1446 1.3436 2.3004
H 3.7038 -1.8316 0.1518
O -0.2643 -4.1784 0.5340
C 0.3154 -1.5995 0.1074
F -0.9247 4.0486 -0.4027
C -0.8615 -2.2179 -0.5195
H -2.6186 -2.3267 -1.5959
N 0.6036 0.3756 -2.1297
H 3.4191 0.1580 1.6120
C -1.4944 2.8429 -0.5797
N -0.4571 1.9768 -1.1330
S -2.0909 -0.0845 -1.9243
N 1.4597 1.3650 -1.7680

Vibrational wavenumbers, cm⁻¹: 27, 39, 50, 52, 72, 81, 101, 130, 136, 148, 167, 174, 213, 233, 256, 265, 290, 306, 351, 367, 392, 404, 422, 437, 451, 476, 504, 517, 554, 579, 608, 616, 658, 696, 703, 716, 723, 738, 745, 774, 816, 868, 874, 907, 917, 938, 947, 992, 1004, 1006, 1015, 1023, 1029, 1087, 1104, 1118, 1161, 1190, 1193, 1202, 1242, 1290, 1308, 1336, 1345, 1350, 1364, 1374, 1424, 1431, 1454, 1477, 1516, 1585, 1631, 1647, 1675, 1679, 1738, 2975, 3178, 3182, 3189, 3202, 3217, 3432, 3598
Zero-point energy: 127.8 kcal/mol
Entropy at 298.15 K (vibrations below 60 cm^-1 counted as 60): 608.8 J/(mol K)
Rotational constants (GHz): 0.371, 0.221, 0.175

N[C@@](F)(n1cnnc1OC(=O)O)C(F)(F)F, C5H4F4N4O3

20
N[C@@](F)(n1cnnc1OC(=O)O)C(F)(F)F
F 1.9206 -0.5248 1.1044
C 2.1246 0.6494 0.5150
C -0.9143 1.9127 0.4506
F 1.3221 2.1051 -1.0864
C 1.0983 0.8409 -0.6290
H 0.8211 -0.9760 -1.4755
C -1.0809 -0.2128 0.1710
O -2.7213 -2.3118 0.6672
F 3.3583 0.6678 0.0218
O -1.1927 -3.6239 -0.2975
C -1.5945 -2.5730 0.0644
H -0.5197 2.9110 0.4239
N 1.2193 -0.0721 -1.6908
H 2.1844 -0.1706 -1.9737
O -0.7480 -1.4548 -0.1884
N -2.1664 0.1868 0.7591
N -0.2360 0.8280 -0.0680
F 2.0177 1.6045 1.4295
H -2.8308 -1.3433 0.8636
N -2.0616 1.5569 0.9388

Vibrational wavenumbers, cm⁻¹: 31, 54, 64, 83, 93, 137, 210, 226, 257, 278, 294, 305, 349, 367, 419, 431, 474, 541, 555, 614, 644, 674, 678, 708, 746, 755, 793, 808, 848, 850, 898, 918, 995, 1078, 1085, 1194, 1207, 1228, 1249, 1252, 1264, 1342, 1362, 1395, 1486, 1520, 1565, 1608, 1669, 1932, 3159, 3299, 3530, 3623
Zero-point energy: 76.0 kcal/mol
Entropy at 298.15 K (vibrations below 60 cm^-1 counted as 60): 493.3 J/(mol K)
Rotational constants (GHz): 0.882, 0.406, 0.337

N[C@@H](F)[C@@H]1C[C@](N)(C(F)(F)F)C[C@@H](C(F)F)[C@@H]1F, C9H13F7N2

31
N[C@@H](F)[C@@H]1C[C@](N)(C(F)(F)F)C[C@@H](C(F)F)[C@@H]1F
N -1.2873 3.2240 0.8250
C -0.5122 -0.2558 -1.6579
H 0.9952 0.1179 1.9762
C -0.3946 1.1183 -1.0167
F 2.0572 -3.2398 0.1136
C 0.8134 -1.2283 0.3032
H -2.1089 2.8197 1.2526
H -1.1820 4.1739 1.1472
F 2.3147 -2.0989 1.9215
H -0.4358 -0.1150 -2.7384
H 0.4643 -2.1790 -1.6045
H 1.5468 -0.7987 -1.6611
F 0.0968 2.3012 2.4660
C 2.1066 -1.9924 0.6020
H 1.8525 0.6411 0.5334
H -0.4138 -2.8468 0.5453
F -1.9701 -2.0599 -2.0320
C 0.9317 0.1791 0.8911
H -1.2268 1.7578 -1.2999
C 0.6273 -1.1747 -1.2145
F 0.7625 1.7135 -1.5331
F -2.8134 -0.0417 -2.0520
H -2.1840 -0.9580 -0.3979
H -1.1737 0.6116 0.8946
C -0.2552 1.0527 0.4951
F 3.1868 -1.4059 0.0777
H -0.1899 -1.9859 1.9150
N -0.3216 -1.9080 0.9141
C -0.1344 2.4504 1.0804
C -1.8937 -0.8380 -1.4367
H 0.7415 2.9658 0.6908

Vibrational wavenumbers, cm⁻¹: 48, 60, 67, 79, 95, 117, 118, 147, 194, 226, 243, 255, 285, 300, 332, 341, 352, 362, 365, 408, 438, 463, 481, 497, 523, 544, 556, 584, 592, 655, 686, 754, 798, 806, 852, 887, 903, 946, 976, 979, 998, 1032, 1061, 1075, 1091, 1101, 1109, 1144, 1160, 1178, 1198, 1202, 1209, 1227, 1238, 1288, 1309, 1318, 1328, 1345, 1354, 1373, 1378, 1391, 1403, 1409, 1414, 1427, 1458, 1467, 1493, 1506, 1665, 1674, 3042, 3062, 3069, 3074, 3109, 3122, 3123, 3124, 3152, 3494, 3530, 3582, 3626
Zero-point energy: 149.3 kcal/mol
Entropy at 298.15 K (vibrations below 60 cm^-1 counted as 60): 552.2 J/(mol K)
Rotational constants (GHz): 0.459, 0.350, 0.244

N[C@@H](F)[C@H]1C[C@@](N)(C(F)(F)F)C[C@@H](C(F)F)[C@@H]1F, C9H13F7N2

31
N[C@@H](F)[C@H]1C[C@@](N)(C(F)(F)F)C[C@@H](C(F)F)[C@@H]1F
C -2.0419 0.7806 -1.6212
N 1.7559 -1.2365 -0.9251
H -1.6833 1.0867 -2.6038
C -1.2473 -0.1505 0.5971
H 1.1070 0.8631 1.6329
C -0.4699 -1.0697 2.7751
F 3.8289 0.3607 0.1775
C -0.9470 0.0223 -0.8806
F -2.2448 2.0018 -0.9243
H 0.2730 1.7813 -0.6478
H 0.6145 0.8574 -2.1021
C 1.1882 -0.1156 1.1590
F 3.1321 1.1228 -1.7124
H -1.4444 0.8173 1.0606
H -0.0288 -1.8685 0.8756
N -3.2318 0.0465 -1.7757
C 0.3784 0.7689 -1.0400
H 1.9887 -0.6567 1.6627
H -1.4045 -1.6021 2.9321
H -3.9342 0.5723 -2.2726
F 0.5235 -1.7644 3.3931
F -0.5628 0.1338 3.4069
H 2.5236 -1.7138 -0.4695
C -0.1251 -0.8749 1.3166
H 1.9950 -1.1403 -1.9038
F 2.6227 2.1446 0.1149
F -2.4160 -0.9114 0.7559
H -3.5974 -0.2903 -0.8982
C 1.5288 0.0659 -0.3198
C 2.7833 0.9356 -0.4314
H -0.8644 -0.9669 -1.3317

Vibrational wavenumbers, cm⁻¹: 55, 59, 68, 81, 94, 103, 125, 146, 217, 222, 236, 245, 277, 296, 307, 312, 341, 352, 373, 429, 446, 450, 489, 504, 510, 548, 561, 586, 608, 674, 700, 737, 792, 808, 854, 874, 888, 905, 926, 982, 1030, 1058, 1062, 1075, 1094, 1099, 1119, 1153, 1166, 1174, 1203, 1205, 1212, 1225, 1256, 1283, 1297, 1316, 1326, 1349, 1363, 1366, 1373, 1395, 1401, 1410, 1422, 1431, 1444, 1471, 1498, 1510, 1667, 1672, 3049, 3065, 3073, 3080, 3082, 3092, 3106, 3119, 3129, 3502, 3549, 3589, 3645
Zero-point energy: 149.2 kcal/mol
Entropy at 298.15 K (vibrations below 60 cm^-1 counted as 60): 554.0 J/(mol K)
Rotational constants (GHz): 0.453, 0.340, 0.232